## Bond lengths and angles, computed (isolated molecules, atoms numbered as in the SMILES, hydrogens last)

### O=C(O[C@H]1CCCCCO1)[C@@H]1CCCS[C@H]2CCC[C@@H]12

bond	length (Å)
O1=C2	1.203
C2-O3	1.355
O3-C4	1.439
C4-C5	1.518
C5-C6	1.528
C6-C7	1.528
C7-C8	1.524
C8-C9	1.517
C9-O10	1.427
C2-C11	1.508
C11-C12	1.542
C12-C13	1.526
C13-C14	1.526
C14-S15	1.806
S15-C16	1.810
C16-C17	1.540
C17-C18	1.545
C18-C19	1.537
C19-C20	1.534
O10-C4	1.388
C20-C11	1.541
C20-C16	1.537
C4-H21	1.086
C5-H22	1.090
C5-H23	1.092
C6-H24	1.091
C6-H25	1.093
C7-H26	1.091
C7-H27	1.094
C8-H28	1.092
C8-H29	1.093
C9-H30	1.093
C9-H31	1.089
C11-H32	1.092
C12-H33	1.091
C12-H34	1.090
C13-H35	1.091
C13-H36	1.094
C14-H37	1.089
C14-H38	1.089
C16-H39	1.093
C17-H40	1.088
C17-H41	1.089
C18-H42	1.090
C18-H43	1.088
C19-H44	1.092
C19-H45	1.090
C20-H46	1.090

angle	value (degrees)
O1-C2-O3	123.9
O1-C2-C11	125.3
O3-C2-C11	110.8
C2-O3-C4	116.2
O3-C4-C5	105.7
O3-C4-O10	109.7
C5-C4-O10	115.9
C4-C5-C6	113.7
C5-C6-C7	112.8
C6-C7-C8	114.9
C7-C8-C9	114.3
C8-C9-O10	110.6
C9-O10-C4	116.5
C2-C11-C12	110.3

### O=C(O[C@H]1CCCCN1)c1cnc2ocnc2n1

bond	length (Å)
O1=C2	1.210
C2-O3	1.322
O3-C4	1.483
C4-C5	1.516
C5-C6	1.525
C6-C7	1.525
C7-C8	1.519
C8-N9	1.465
C2-C10	1.500
C10:C11	1.402
C11:N12	1.343
N12:C13	1.307
C13:O14	1.358
O14:C15	1.370
C15:N16	1.286
N16:C17	1.392
C17:N18	1.319
N9-C4	1.417
N18:C10	1.341
C17:C13	1.398
C4-H19	1.087
C5-H20	1.089
C5-H21	1.091
C6-H22	1.090
C6-H23	1.092
C7-H24	1.090
C7-H25	1.092
C8-H26	1.096
C8-H27	1.089
N9-H28	1.010
C11-H29	1.079
C15-H30	1.076

angle	value (degrees)
O1-C2-O3	125.6
O1-C2-C10	122.0
O3-C2-C10	112.4
C2-O3-C4	116.5
O3-C4-C5	108.3
O3-C4-N9	108.5
C5-C4-N9	111.5
C4-C5-C6	111.1
C5-C6-C7	110.3
C6-C7-C8	110.1
C7-C8-N9	109.4
C8-N9-C4	114.6
C2-C10-C11	117.5
C2-C10-N18	118.8

### O=C(O[C@H]1CCCCN1)c1cnccn1

bond	length (Å)
O1=C2	1.210
C2-O3	1.323
O3-C4	1.482
C4-C5	1.517
C5-C6	1.525
C6-C7	1.525
C7-C8	1.519
C8-N9	1.464
C2-C10	1.500
C10:C11	1.394
C11:N12	1.333
N12:C13	1.333
C13:C14	1.391
C14:N15	1.331
N9-C4	1.417
N15:C10	1.333
C4-H16	1.087
C5-H17	1.089
C5-H18	1.091
C6-H19	1.092
C6-H20	1.090
C7-H21	1.090
C7-H22	1.092
C8-H23	1.096
C8-H24	1.089
N9-H25	1.010
C11-H26	1.080
C13-H27	1.082
C14-H28	1.082

angle	value (degrees)
O1-C2-O3	125.4
O1-C2-C10	121.8
O3-C2-C10	112.8
C2-O3-C4	116.2
O3-C4-C5	108.3
O3-C4-N9	108.6
C5-C4-N9	111.5
C4-C5-C6	111.2
C5-C6-C7	110.2
C6-C7-C8	110.1
C7-C8-N9	109.4
C8-N9-C4	114.7
C2-C10-C11	118.3
C2-C10-N15	119.4

### O=C(O[C@H]1CCCCNCC1)c1ccc[nH]1

bond	length (Å)
O1=C2	1.214
C2-O3	1.336
O3-C4	1.453
C4-C5	1.529
C5-C6	1.537
C6-C7	1.531
C7-C8	1.527
C8-N9	1.455
N9-C10	1.460
C10-C11	1.523
C2-C12	1.458
C12:C13	1.380
C13:C14	1.413
C14:C15	1.381
C15:N16	1.358
C11-C4	1.519
N16:C12	1.368
C4-H17	1.086
C5-H18	1.095
C5-H19	1.089
C6-H20	1.091
C6-H21	1.092
C7-H22	1.093
C7-H23	1.092
C8-H24	1.091
C8-H25	1.100
N9-H26	1.008
C10-H27	1.090
C10-H28	1.093
C11-H29	1.093
C11-H30	1.092
C13-H31	1.075
C14-H32	1.076
C15-H33	1.075
N16-H34	1.005

angle	value (degrees)
O1-C2-O3	124.9
O1-C2-C12	122.8
O3-C2-C12	112.3
C2-O3-C4	115.9
O3-C4-C5	109.3
O3-C4-C11	104.0
C5-C4-C11	116.0
C4-C5-C6	116.3
C5-C6-C7	117.0
C6-C7-C8	115.6
C7-C8-N9	112.3
C8-N9-C10	115.2
N9-C10-C11	110.7
C10-C11-C4	112.2

### O=C(O[C@H]1CCCCO1)N1CCC[C@@H]2CCC[C@H]21

bond	length (Å)
O1=C2	1.208
C2-O3	1.367
O3-C4	1.405
C4-C5	1.511
C5-C6	1.527
C6-C7	1.525
C7-C8	1.519
C8-O9	1.421
C2-N10	1.366
N10-C11	1.470
C11-C12	1.520
C12-C13	1.524
C13-C14	1.512
C14-C15	1.520
C15-C16	1.545
C16-C17	1.549
C17-C18	1.528
O9-C4	1.407
C18-N10	1.461
C18-C14	1.528
C4-H19	1.094
C5-H20	1.091
C5-H21	1.090
C6-H22	1.090
C6-H23	1.094
C7-H24	1.091
C7-H25	1.092
C8-H26	1.087
C8-H27	1.097
C11-H28	1.098
C11-H29	1.083
C12-H30	1.092
C12-H31	1.091
C13-H32	1.091
C13-H33	1.095
C14-H34	1.097
C15-H35	1.089
C15-H36	1.093
C16-H37	1.089
C16-H38	1.088
C17-H39	1.083
C17-H40	1.090
C18-H41	1.102

angle	value (degrees)
O1-C2-O3	123.0
O1-C2-N10	126.1
O3-C2-N10	110.8
C2-O3-C4	115.3
O3-C4-C5	108.6
O3-C4-O9	106.4
C5-C4-O9	111.2
C4-C5-C6	109.0
C5-C6-C7	110.2
C6-C7-C8	109.9
C7-C8-O9	110.9
C8-O9-C4	110.8
C2-N10-C11	119.1
C2-N10-C18	118.7